**Vibrations, computed (isolated molecules, harmonic)**

C[C@H](CF)[C@]1(C=O)C[C@H](C(=O)Oc2cnon2)C[C@@H]1NN, C12H17FN4O4

Vibrational wavenumbers, cm⁻¹: 14, 27, 35, 45, 51, 65, 76, 108, 128, 136, 163, 190, 209, 215, 227, 257, 267, 287, 291, 324, 344, 354, 370, 380, 417, 425, 484, 552, 627, 639, 666, 677, 687, 726, 759, 791, 819, 833, 857, 873, 882, 887, 890, 916, 934, 954, 962, 975, 990, 1011, 1017, 1020, 1040, 1055, 1081, 1106, 1110, 1119, 1156, 1168, 1171, 1189, 1206, 1215, 1229, 1254, 1264, 1278, 1308, 1316, 1328, 1340, 1357, 1366, 1383, 1402, 1407, 1424, 1430, 1448, 1469, 1487, 1501, 1504, 1511, 1528, 1538, 1616, 1680, 1764, 1803, 2985, 3045, 3046, 3063, 3064, 3068, 3073, 3113, 3120, 3123, 3127, 3136, 3138, 3302, 3463, 3482, 3576
Zero-point energy: 797 kJ/mol
Entropy at 298.15 K (vibrations below 60 cm^-1 counted as 60): 621.4 J/(mol K)
Rotational constants (GHz): 0.758, 0.144, 0.137

C[C@H](CF)[C@]1(S(C)(=O)=O)CC[C@](N)([Si](C)(C)C)C1, C12H26FNO2SSi

Vibrational wavenumbers, cm⁻¹: 34, 62, 67, 84, 93, 126, 144, 148, 155, 159, 165, 177, 183, 191, 204, 212, 220, 233, 241, 254, 260, 267, 296, 311, 323, 332, 351, 367, 393, 414, 443, 466, 500, 514, 556, 631, 662, 679, 695, 700, 703, 747, 762, 763, 780, 797, 848, 860, 862, 866, 901, 907, 944, 961, 963, 967, 978, 982, 989, 1005, 1031, 1059, 1107, 1120, 1137, 1157, 1166, 1207, 1236, 1242, 1278, 1282, 1286, 1289, 1294, 1311, 1312, 1338, 1348, 1356, 1363, 1372, 1380, 1411, 1429, 1457, 1460, 1461, 1462, 1468, 1469, 1474, 1478, 1481, 1486, 1507, 1514, 1519, 1546, 1684, 3023, 3024, 3028, 3039, 3050, 3052, 3058, 3058, 3074, 3075, 3102, 3105, 3106, 3108, 3108, 3109, 3114, 3121, 3121, 3127, 3140, 3144, 3174, 3207, 3476, 3545
Zero-point energy: 988 kJ/mol
Entropy at 298.15 K (vibrations below 60 cm^-1 counted as 60): 643.1 J/(mol K)
Rotational constants (GHz): 0.589, 0.237, 0.205

C[C@H](CF)[C@]1(S(C)(=O)=O)CC[C@@](N)([Si](C)(C)C)C1, C12H26FNO2SSi

Vibrational wavenumbers, cm⁻¹: 11, 35, 55, 66, 93, 106, 124, 138, 147, 154, 160, 165, 173, 186, 192, 206, 214, 224, 240, 250, 274, 282, 293, 300, 314, 316, 336, 357, 384, 429, 433, 452, 474, 518, 530, 618, 634, 668, 677, 698, 698, 754, 762, 766, 778, 826, 852, 859, 861, 865, 896, 902, 929, 936, 966, 969, 988, 1000, 1026, 1043, 1050, 1068, 1092, 1109, 1115, 1162, 1174, 1190, 1241, 1256, 1281, 1282, 1290, 1294, 1296, 1300, 1324, 1342, 1348, 1353, 1362, 1371, 1384, 1417, 1433, 1456, 1458, 1459, 1460, 1465, 1471, 1472, 1475, 1478, 1481, 1495, 1502, 1519, 1521, 1647, 3024, 3025, 3029, 3034, 3052, 3058, 3061, 3067, 3072, 3081, 3105, 3106, 3106, 3107, 3108, 3109, 3110, 3118, 3126, 3134, 3136, 3141, 3167, 3193, 3472, 3559
Zero-point energy: 986 kJ/mol
Entropy at 298.15 K (vibrations below 60 cm^-1 counted as 60): 654.9 J/(mol K)
Rotational constants (GHz): 0.525, 0.240, 0.210

C[C@H](CF)[C@@]1(S(C)(=O)=O)CC[C@@](N)([Si](C)(C)C)C1, C12H26FNO2SSi

Vibrational wavenumbers, cm⁻¹: 37, 60, 64, 83, 88, 129, 139, 148, 151, 160, 168, 177, 187, 197, 202, 212, 217, 240, 243, 257, 261, 274, 300, 311, 316, 335, 357, 367, 393, 420, 445, 477, 499, 526, 556, 630, 645, 679, 694, 699, 703, 749, 761, 764, 779, 798, 850, 860, 862, 865, 899, 903, 943, 962, 964, 971, 975, 982, 990, 1012, 1034, 1060, 1106, 1122, 1133, 1160, 1175, 1198, 1234, 1241, 1280, 1286, 1288, 1291, 1294, 1310, 1313, 1337, 1346, 1351, 1359, 1370, 1382, 1409, 1431, 1457, 1459, 1462, 1463, 1467, 1470, 1475, 1479, 1488, 1491, 1503, 1507, 1523, 1535, 1684, 3022, 3024, 3029, 3039, 3049, 3053, 3057, 3058, 3070, 3075, 3101, 3104, 3106, 3108, 3108, 3109, 3116, 3117, 3122, 3125, 3134, 3149, 3170, 3214, 3473, 3543
Zero-point energy: 988 kJ/mol
Entropy at 298.15 K (vibrations below 60 cm^-1 counted as 60): 643.3 J/(mol K)
Rotational constants (GHz): 0.528, 0.260, 0.212

C[C@H](CF)[C@H]1C[C@H](OC(F)(F)F)C[C@@H](SC(=O)O)C1, C11H16F4O3S

Vibrational wavenumbers, cm⁻¹: 7, 25, 40, 43, 56, 69, 100, 110, 129, 141, 163, 188, 189, 208, 259, 290, 320, 325, 357, 385, 425, 433, 454, 466, 488, 509, 514, 520, 542, 584, 632, 644, 696, 718, 735, 794, 832, 877, 886, 895, 918, 932, 954, 965, 983, 1041, 1057, 1065, 1089, 1112, 1122, 1135, 1142, 1168, 1177, 1185, 1191, 1233, 1247, 1274, 1284, 1296, 1308, 1320, 1328, 1332, 1344, 1363, 1370, 1383, 1392, 1395, 1419, 1419, 1426, 1432, 1475, 1480, 1499, 1506, 1514, 1520, 1778, 3004, 3014, 3027, 3036, 3041, 3045, 3047, 3088, 3093, 3100, 3101, 3110, 3119, 3125, 3138, 3767
Zero-point energy: 721 kJ/mol
Entropy at 298.15 K (vibrations below 60 cm^-1 counted as 60): 604.9 J/(mol K)
Rotational constants (GHz): 0.349, 0.236, 0.156

C[C@H](CF)[C@H]1NCS[C@H](N)[C@@H]1S/C=N/O, C8H16FN3OS2

Vibrational wavenumbers, cm⁻¹: 22, 37, 60, 74, 110, 122, 143, 146, 205, 214, 223, 238, 266, 286, 301, 309, 319, 356, 361, 401, 420, 434, 475, 502, 516, 577, 629, 688, 736, 796, 842, 863, 895, 899, 918, 923, 931, 959, 963, 1004, 1036, 1048, 1062, 1121, 1125, 1148, 1157, 1196, 1216, 1224, 1257, 1263, 1275, 1295, 1300, 1325, 1341, 1361, 1372, 1388, 1400, 1408, 1412, 1436, 1475, 1504, 1514, 1516, 1530, 1631, 1639, 2995, 3039, 3050, 3061, 3069, 3077, 3091, 3110, 3113, 3119, 3127, 3139, 3482, 3494, 3586, 3841
Zero-point energy: 667 kJ/mol
Entropy at 298.15 K (vibrations below 60 cm^-1 counted as 60): 547.2 J/(mol K)
Rotational constants (GHz): 0.581, 0.348, 0.267